## Conformers, computed (gas phase, atoms numbered as in the SMILES, hydrogens last, from a machine-learned potential, ±0.004 eV)

### C=CCCSSCCCl

conformer: shape | energy above the lowest (eV)
1: C1-C2-C3-C4 -119°; C2-C3-C4-S5 -62°; C3-C4-S5-S6 -65°; C4-S5-S6-C7 95°; S5-S6-C7-C8 68° | 0.000
2: C1-C2-C3-C4 120°; C2-C3-C4-S5 -65°; C3-C4-S5-S6 88°; C4-S5-S6-C7 90°; S5-S6-C7-C8 69° | 0.037
3: C1-C2-C3-C4 -3°; C2-C3-C4-S5 -71°; C3-C4-S5-S6 -66°; C4-S5-S6-C7 -85°; S5-S6-C7-C8 -69° | 0.043
4: C1-C2-C3-C4 116°; C2-C3-C4-S5 178°; C3-C4-S5-S6 -68°; C4-S5-S6-C7 -87°; S5-S6-C7-C8 -67° | 0.044
5: C1-C2-C3-C4 -115°; C2-C3-C4-S5 -176°; C3-C4-S5-S6 -65°; C4-S5-S6-C7 95°; S5-S6-C7-C8 66° | 0.057

### CC(=O)/C=C/c1cccc(NC(C)=O)c1

1: C1-C2-C4-C5 1°; C4-C5-C6-C7 0°; C9-C10-N11-C12 177°; C10-N11-C12-C13 -177° | 0.000
2: C1-C2-C4-C5 -179°; C4-C5-C6-C7 -176°; C9-C10-N11-C12 -179°; C10-N11-C12-C13 179° | 0.006
3: C1-C2-C4-C5 1°; C4-C5-C6-C7 -179°; C9-C10-N11-C12 4°; C10-N11-C12-C13 177° | 0.009
4: C1-C2-C4-C5 1°; C4-C5-C6-C7 -178°; C9-C10-N11-C12 179°; C10-N11-C12-C13 -177° | 0.011

### CC/C(=C/c1csnn1)[C@]1(C(C)=O)O[C@H](F)NC[C@@H]1C(C)=O

1: C1-C2-C3-C4 -6°; C3-C4-C5-C6 113°; C2-C3-C10-C11 135°; C3-C10-C11-C12 -64°; C18-C19-C20-C21 127°; C3 on C10 equatorial; C11 on C10 axial; F16 on C15 equatorial; C20 on C19 axial; hydrogen bond N17-H···O22 2.25 Å | 0.000
2: C1-C2-C3-C4 -73°; C3-C4-C5-C6 117°; C2-C3-C10-C11 -64°; C3-C10-C11-C12 -86°; C18-C19-C20-C21 -60° | 0.086
3: C1-C2-C3-C4 -3°; C3-C4-C5-C6 -84°; C2-C3-C10-C11 126°; C3-C10-C11-C12 -62°; C18-C19-C20-C21 -51°; C3 on C10 equatorial; C11 on C10 axial; F16 on C15 equatorial; C20 on C19 axial | 0.148
4: C1-C2-C3-C4 -1°; C3-C4-C5-C6 112°; C2-C3-C10-C11 -64°; C3-C10-C11-C12 -66°; C18-C19-C20-C21 -59°; C3 on C10 equatorial; C11 on C10 axial; F16 on C15 equatorial; C20 on C19 axial | 0.155
5: C1-C2-C3-C4 -3°; C3-C4-C5-C6 110°; C2-C3-C10-C11 -66°; C3-C10-C11-C12 -68°; C18-C19-C20-C21 -60°; C3 on C10 equatorial; C11 on C10 axial; F16 on C15 equatorial; C20 on C19 axial | 0.169

### CC/C(=C/c1csnn1)[C@]1(C(C)=O)O[C@@H](F)NC[C@H]1C(C)=O

1: C1-C2-C3-C4 22°; C3-C4-C5-C6 -148°; C2-C3-C10-C11 -22°; C3-C10-C11-C12 -72°; C18-C19-C20-C21 0°; C3 on C10 equatorial; C11 on C10 axial; F16 on C15 axial; C20 on C19 equatorial | 0.000
2: C1-C2-C3-C4 14°; C3-C4-C5-C6 -145°; C2-C3-C10-C11 -18°; C3-C10-C11-C12 -81°; C18-C19-C20-C21 -173°; C3 on C10 equatorial; C11 on C10 axial; F16 on C15 axial; C20 on C19 equatorial | 0.146
3: C1-C2-C3-C4 11°; C3-C4-C5-C6 -148°; C2-C3-C10-C11 -22°; C3-C10-C11-C12 -83°; C18-C19-C20-C21 -1° | 0.176
4: C1-C2-C3-C4 -82°; C3-C4-C5-C6 -143°; C2-C3-C10-C11 -28°; C3-C10-C11-C12 -88°; C18-C19-C20-C21 4° | 0.235
5: C1-C2-C3-C4 21°; C3-C4-C5-C6 -133°; C2-C3-C10-C11 -27°; C3-C10-C11-C12 129°; C18-C19-C20-C21 -49°; C3 on C10 equatorial; C11 on C10 axial; F16 on C15 axial; C20 on C19 equatorial | 0.348